## Deprotonation enthalpies of CN(C)C=CCCC(=O)O, computed (gas phase, 298.15 K, from a machine-learned potential, ±2 kJ/mol)

ion formed: atom; deprotonation enthalpy (kJ/mol)
CN(C)C=CCCC(=O)[O-]: O; 1446
CN(C)C=CC[CH-]C(=O)O: C; 1544